Bonds broken and formed, calculated (gas phase, 298.15 K, bond dissociation enthalpies in kJ/mol, ±3 kJ/mol):

CC(=O)NC1CCc2nocc2CC1[N+](=O)[O-] + O (water) → CC(=O)O (acetic acid) + NC1CCc2nocc2CC1[N+](=O)[O-]; broken C-N in CC(=O)NC1CCc2nocc2CC1[N+](=O)[O-] 411.1, O-H in O (water) 496.4; formed C-O in CC(=O)O (acetic acid) 457.5, N-H in NC1CCc2nocc2CC1[N+](=O)[O-] 427.6; ΔH 907.5 - 885.1 = 22.4 kJ/mol